Calculated enthalpies of homolysis (isolated molecules, 298.15 K, from a machine-learned potential, ±2 kJ/mol)

**COc1nc(C2CC2)c[nH]1**

| bond | radicals formed | enthalpy of homolysis (kJ/mol) |
| --- | --- | --- |
| C-C | COc1n[c]c[nH]1 + [CH]1CC1 | 501 |
| C-H | COc1nc(C2CC2)[c][nH]1 + hydrogen atom ([H]) | 498 |
| C-H | COc1nc(C2[CH]C2)c[nH]1 + hydrogen atom ([H]) | 461 |
| C-O | methoxy radical (C[O]) + [c]1nc(C2CC2)c[nH]1 | 459 |
| C-H | COc1nc([C]2CC2)c[nH]1 + hydrogen atom ([H]) | 417 |
| C-H | [CH2]Oc1nc(C2CC2)c[nH]1 + hydrogen atom ([H]) | 414 |
| N-H | COC1=NC(C2CC2)=C[N]1 + hydrogen atom ([H]) | 349 |
| C-O | methyl radical ([CH3]) + [O]c1nc(C2CC2)c[nH]1 | 221 |

**CCC1CCC(=O)C(Br)C1**

| bond | radicals formed | enthalpy of homolysis (kJ/mol) |
| --- | --- | --- |
| C-H | [CH2]CC1CCC(=O)C(Br)C1 + hydrogen atom ([H]) | 422 |
| C-H | CCC1[CH]CC(=O)C(Br)C1 + hydrogen atom ([H]) | 414 |
| C-H | C[CH]C1CCC(=O)C(Br)C1 + hydrogen atom ([H]) | 413 |
| C-H | CC[C]1CCC(=O)C(Br)C1 + hydrogen atom ([H]) | 410 |
| C-H | CCC1[CH]C(Br)C(=O)CC1 + hydrogen atom ([H]) | 400 |
| C-H | CCC1C[CH]C(=O)C(Br)C1 + hydrogen atom ([H]) | 384 |
| C-C | methyl radical ([CH3]) + [CH2]C1CCC(=O)C(Br)C1 | 375 |
| C-H | CCC1CCC(=O)[C](Br)C1 + hydrogen atom ([H]) | 374 |
| C-C | ethyl radical ([CH2]C) + O=C1CC[CH]CC1Br | 371 |
| C-Br | CCC1C[CH]C(=O)CC1 + bromine atom ([Br]) | 257 |